Computed vibrations (gas phase, harmonic)

C[C@H]1[C@@H](F)S[C@H](O[C@H](Cl)CCO)C[C@@H]1S(=O)(=O)[C@@H](C=O)C(N)=O, C12H19ClFNO6S2:

Vibrational wavenumbers, cm⁻¹: 18, 20, 44, 44, 55, 57, 65, 86, 100, 108, 117, 135, 146, 175, 186, 190, 209, 235, 237, 246, 258, 263, 283, 304, 313, 316, 331, 354, 372, 396, 402, 415, 442, 451, 472, 479, 528, 537, 576, 593, 622, 634, 677, 699, 723, 749, 772, 793, 836, 846, 864, 916, 921, 943, 972, 978, 993, 1000, 1040, 1054, 1064, 1086, 1096, 1103, 1106, 1122, 1133, 1146, 1152, 1169, 1202, 1203, 1220, 1240, 1256, 1272, 1280, 1290, 1298, 1321, 1326, 1342, 1345, 1358, 1368, 1377, 1384, 1393, 1415, 1421, 1422, 1428, 1454, 1475, 1484, 1502, 1514, 1526, 1626, 1761, 1796, 2988, 3027, 3030, 3051, 3056, 3063, 3065, 3070, 3071, 3076, 3082, 3120, 3128, 3130, 3157, 3163, 3556, 3709, 3864
Zero-point energy: 852.2 kJ/mol
Entropy at 298.15 K (vibrations below 60 cm^-1 counted as 60): 708.1 J/(mol K)
Rotational constants (GHz): 0.296, 0.154, 0.123

CC(=O)OCC#CC=O, C6H6O3:

Vibrational wavenumbers, cm⁻¹: 39, 48, 53, 75, 131, 156, 226, 298, 349, 397, 505, 586, 617, 685, 830, 850, 993, 997, 1046, 1074, 1076, 1160, 1263, 1311, 1398, 1417, 1419, 1474, 1481, 1488, 1728, 1815, 2288, 2992, 3068, 3086, 3144, 3145, 3185
Zero-point energy: 286.4 kJ/mol
Entropy at 298.15 K (vibrations below 60 cm^-1 counted as 60): 423.8 J/(mol K)
Rotational constants (GHz): 4.235, 0.649, 0.618

COC(=O)n1ncc(C#Cc2cccnc2)n1, C11H8N4O2:

Vibrational wavenumbers, cm⁻¹: 15, 32, 38, 63, 98, 109, 142, 159, 198, 209, 247, 320, 328, 402, 433, 445, 452, 525, 540, 570, 626, 652, 659, 708, 717, 772, 818, 828, 846, 883, 946, 971, 974, 1005, 1022, 1039, 1043, 1062, 1134, 1173, 1189, 1210, 1214, 1250, 1261, 1274, 1295, 1350, 1362, 1396, 1439, 1454, 1486, 1499, 1508, 1510, 1561, 1606, 1637, 1848, 2296, 3073, 3160, 3178, 3182, 3194, 3201, 3216, 3278
Zero-point energy: 474.5 kJ/mol
Entropy at 298.15 K (vibrations below 60 cm^-1 counted as 60): 515.1 J/(mol K)
Rotational constants (GHz): 1.621, 0.149, 0.136

CC(C)(C)CCC[N+](=O)[O-], C7H15NO2:

Vibrational wavenumbers, cm⁻¹: 25, 30, 67, 115, 175, 229, 244, 272, 280, 335, 339, 350, 411, 425, 473, 507, 628, 694, 756, 797, 890, 902, 949, 951, 961, 973, 990, 1032, 1056, 1104, 1110, 1194, 1227, 1263, 1289, 1296, 1341, 1357, 1376, 1403, 1405, 1409, 1419, 1433, 1479, 1486, 1488, 1493, 1494, 1496, 1515, 1516, 1525, 1613, 3009, 3023, 3025, 3030, 3051, 3063, 3095, 3098, 3102, 3102, 3104, 3107, 3110, 3120, 3168
Zero-point energy: 579.0 kJ/mol
Entropy at 298.15 K (vibrations below 60 cm^-1 counted as 60): 443.6 J/(mol K)
Rotational constants (GHz): 2.418, 0.635, 0.625

COc1ccc(CON=O)cc1, C8H9NO3:

Vibrational wavenumbers, cm⁻¹: 16, 40, 75, 120, 176, 213, 232, 275, 311, 360, 391, 423, 460, 521, 559, 632, 649, 729, 773, 807, 828, 845, 863, 954, 981, 986, 1032, 1056, 1082, 1132, 1183, 1196, 1214, 1249, 1277, 1295, 1338, 1360, 1389, 1458, 1480, 1492, 1507, 1518, 1559, 1632, 1666, 1697, 3022, 3071, 3091, 3133, 3162, 3178, 3178, 3209, 3223
Zero-point energy: 426.5 kJ/mol
Entropy at 298.15 K (vibrations below 60 cm^-1 counted as 60): 441.0 J/(mol K)
Rotational constants (GHz): 2.654, 0.402, 0.379